Conformers of CC(=O)C/C=C/OCc1ccc(C)cc1, computed (isolated molecules, atoms numbered as in the SMILES, hydrogens last, ±0.004 eV)

conformer  shape                                                                                      energy above the lowest (eV)
1          C1-C2-C4-C5 42°; C2-C4-C5-C6 105°; C5-C6-O7-C8 2°; C6-O7-C8-C9 67°; O7-C8-C9-C10 34°       0.000
2          C1-C2-C4-C5 45°; C2-C4-C5-C6 104°; C5-C6-O7-C8 3°; C6-O7-C8-C9 67°; O7-C8-C9-C10 33°       0.001
3          C1-C2-C4-C5 83°; C2-C4-C5-C6 -115°; C5-C6-O7-C8 -2°; C6-O7-C8-C9 73°; O7-C8-C9-C10 38°     0.034
4          C1-C2-C4-C5 86°; C2-C4-C5-C6 -115°; C5-C6-O7-C8 1°; C6-O7-C8-C9 177°; O7-C8-C9-C10 129°    0.041
5          C1-C2-C4-C5 167°; C2-C4-C5-C6 -126°; C5-C6-O7-C8 -1°; C6-O7-C8-C9 -177°; O7-C8-C9-C10 90°  0.041